## Computed heats of reaction (gas phase, 298.15 K, from a machine-learned potential, ±2 kJ/mol)

| reaction | type | ΔH (kJ/mol) | Gibbs energy of reaction (kJ/mol) |
| --- | --- | --- | --- |
| C=CN1CCOCC1 + Cl -> ClCCN1CCOCC1 | addition of hydrogen chloride to the C=C bond | -39 | 3 |
| NC(=O)CNCS + C -> CCNCS + NC=O | exchange of groups with methane | 39 | 28 |
| CO[SiH2]C(F)(F)F + ClCl -> FC(F)(F)[SiH2]OCCl + Cl | chlorination of a saturated carbon | -126 | -120 |
| O=C(O)C(CO)NBr + C -> CC(=O)O + OCCNBr | exchange of groups with methane | 11 | 0 |
| ONc1ccncc1 + O[N+](=O)[O-] -> O=[N+]([O-])c1cc(NO)ccn1 + O | nitration of the aromatic ring with nitric acid | -122 | -116 |
| Sc1ncccc1Br + Cl -> Sc1ncccc1Cl + Br | exchange of bromine for chlorine | 5 | 5 |